Proton affinities, calculated (gas phase, 298.15 K, ±0.02 eV)

N#CC(N)CC(F)F

ion formed: atom; proton affinity (eV)
- N#CC([NH3+])CC(F)F: N; 8.737
- [NH+]#CC(N)CC(F)F: N; 8.171

CC(=O)OC(C)c1ccc(F)cc1

- CC(=[OH+])OC(C)c1ccc(F)cc1: O; 8.800
- CC(=O)[OH+]C(C)c1ccc(F)cc1: O; 8.011

CC(C)(C)C1COC(C2CC2)C1

- CC(C)(C)C1C[OH+]C(C2CC2)C1: O; 9.010

NCc1cncc(C(N)=O)c1

- NCc1c[nH+]cc(C(N)=O)c1: N; 9.800
- NC(=O)c1cncc(C[NH3+])c1: N; 9.354
- NCc1cncc(C(N)=[OH+])c1: O; 9.203

C=CC1CC(=O)N(C(C)(C)C)C1

- C=CC1CC(=[OH+])N(C(C)(C)C)C1: O; 9.579

COC(=O)c1ccc2nc(F)[nH]c2c1

- COC(=O)c1ccc2[nH+]c(F)[nH]c2c1: N; 9.342
- COC(=[OH+])c1ccc2nc(F)[nH]c2c1: O; 8.859

CC1CCN(CN)C1

- CC1CC[NH+](CN)C1: N; 10.175
- CC1CCN(C[NH3+])C1: N; 9.644

O=C(C=CCCl)CC(F)(F)F

- [OH+]=C(C=CCCl)CC(F)(F)F: O; 8.445